## Reaction enthalpies from bond strengths (computed, gas phase, 298.15 K, bond dissociation enthalpies in kJ/mol, machine-learned potential, ±2 kJ/mol)

C=CC(C#CC)OCC=CC(=O)O + [H][H] → C=CCOC(C#CC)C=C + O=CO: ΔH 2.0 kJ/mol
  broken: C-C in C=CC(C#CC)OCC=CC(=O)O 443.1, H-H in [H][H] 435.4
  formed: C-H in C=CCOC(C#CC)C=C 464.9, C-H in O=CO 411.6